Enthalpies of homolysis of COCNCS(C)(=O)=O (computed, gas phase, 298.15 K, ±0.02 eV)

bond	radicals formed	enthalpy of homolysis (eV)
C-H	[CH2]S(=O)(=O)CNCOC + hydrogen atom ([H])	4.533
N-H	COC[N]CS(C)(=O)=O + hydrogen atom ([H])	4.245
C-H	[CH2]OCNCS(C)(=O)=O + hydrogen atom ([H])	4.199
C-H	CO[CH]NCS(C)(=O)=O + hydrogen atom ([H])	4.093
C-H	COCN[CH]S(C)(=O)=O + hydrogen atom ([H])	3.935
C-N	COC[NH] + [CH2]S(C)(=O)=O	3.812
C-N	[CH2]OC + CS(=O)(=O)C[NH]	3.712
C-O	methyl radical ([CH3]) + CS(=O)(=O)CNC[O]	3.626
C-O	methoxy radical (C[O]) + [CH2]NCS(C)(=O)=O	3.573
C-S	COCNC[S](=O)=O + methyl radical ([CH3])	2.993
C-S	[CH2]NCOC + C[S](=O)=O	2.883